Calculated bonds broken and formed (isolated molecules, 298.15 K, bond dissociation enthalpies in kcal/mol, ±0.4 kcal/mol)

CC(C)C(O)S + O -> CC(CO)C(O)S + [H][H]
Broken: C-H in CC(C)C(O)S 101.2, O-H in O 118.6
Formed: C-O in CC(CO)C(O)S 94.7, H-H in [H][H] 104.1
ΔH = 219.8 - 198.8 = 21.0 kcal/mol

CCC(O)S + OO -> CC(O)C(O)S + O
Broken: C-H in CCC(O)S 99.4, O-O in OO 50.1
Formed: C-O in CC(O)C(O)S 97.7, H-O in O 118.6
ΔH = 149.5 - 216.3 = -66.8 kcal/mol